Calculated bonds broken and formed (gas phase, 298.15 K, bond dissociation enthalpies in kcal/mol, from a machine-learned potential, ±0.5 kcal/mol)

C#CCc1cnn[nH]1 + hydrogen bromide (Br) -> C#CCBr + c1c[nH]nn1; broken C-C in C#CCc1cnn[nH]1 100.2, Br-H in hydrogen bromide (Br) 87.2; formed C-Br in C#CCBr 56.5, C-H in c1c[nH]nn1 121.4; ΔH 187.4 - 177.9 = 9.5 kcal/mol